Conformers of c1ccc(C[P@@H]C2CCC2)cc1 (computed, isolated molecules, atoms numbered as in the SMILES, hydrogens last, machine-learned potential, ±0.4 kJ/mol)

conformer	shape	energy above the lowest (kJ/mol)
1	C3-C4-C5-P6 75°; C4-C5-P6-C7 72°; C5-P6-C7-C8 162°	0.0
2	C3-C4-C5-P6 -82°; C4-C5-P6-C7 -48°; C5-P6-C7-C8 -177°	0.3
3	C3-C4-C5-P6 66°; C4-C5-P6-C7 63°; C5-P6-C7-C8 -90°	1.9
4	C3-C4-C5-P6 76°; C4-C5-P6-C7 70°; C5-P6-C7-C8 59°	2.7
5	C3-C4-C5-P6 -81°; C4-C5-P6-C7 -164°; C5-P6-C7-C8 160°	2.9